# Calculated geometry (isolated molecules, Å, at the energy minimum)

## CS(=O)(=O)[C@@H](Br)CCc1ccc(Cl)cc1, C10H12BrClO2S

27
C10H12BrClO2S
C 1.8423 3.2623 -0.4117
S 2.0683 1.6578 0.2865
O 1.2679 1.5913 1.4781
O 3.4677 1.3685 0.3501
C 1.2979 0.5182 -0.8782
Br 1.9694 0.8574 -2.6666
C 1.5721 -0.9284 -0.4865
C 0.7888 -1.4056 0.7447
C -0.7001 -1.2891 0.5522
C -1.3698 -2.1549 -0.3141
C -2.7356 -2.0373 -0.5375
C -3.4412 -1.0360 0.1173
Cl -5.1445 -0.8775 -0.1548
C -2.8032 -0.1636 0.9865
C -1.4341 -0.2951 1.1981
H 2.1295 3.9467 0.3839
H 2.4799 3.3840 -1.2794
H 0.7931 3.3974 -0.6614
H 0.2348 0.7498 -0.8955
H 2.6450 -1.0507 -0.3342
H 1.2905 -1.5394 -1.3446
H 1.0557 -2.4508 0.9090
H 1.0935 -0.8476 1.6268
H -0.8191 -2.9387 -0.8195
H -3.2514 -2.7121 -1.2042
H -3.3708 0.6050 1.4898
H -0.9265 0.3884 1.8652

Rotational constants (GHz): 0.625, 0.182, 0.168

## CC(C)(C)[C@H]1CC[C@H](OC(F)(F)F)CC1, C11H19F3O

34
C11H19F3O
C -0.7625 3.0029 0.6054
C -0.6488 1.6366 1.2863
C 0.0841 1.8409 2.6144
C -2.0565 1.1157 1.5778
C 0.1606 0.6702 0.3850
C 0.3946 -0.7086 1.0100
C 1.2843 -1.5855 0.1321
C 0.6850 -1.7364 -1.2476
O 1.6235 -2.5082 -2.0441
C 1.0891 -3.4617 -2.8023
F 2.0516 -4.0394 -3.5002
F 0.4710 -4.4121 -2.0839
F 0.1715 -2.9948 -3.6640
C 0.4493 -0.3899 -1.8978
C -0.4388 0.4805 -1.0115
H -1.3875 2.9651 -0.2857
H 0.2209 3.3799 0.3177
H -1.2115 3.7241 1.2895
H 0.0992 0.9352 3.2186
H -0.4145 2.6155 3.1983
H 1.1152 2.1580 2.4476
H -2.5897 1.8277 2.2097
H -2.0336 0.1621 2.1051
H -2.6375 0.9886 0.6643
H 1.1466 1.1364 0.2531
H -0.5673 -1.2092 1.1553
H 0.8549 -0.6170 1.9926
H 1.4229 -2.5697 0.5794
H 2.2723 -1.1302 0.0277
H -0.2525 -2.2928 -1.1823
H -0.0018 -0.5263 -2.8801
H 1.4194 0.0913 -2.0442
H -1.4232 0.0113 -0.9225
H -0.5900 1.4397 -1.5038

Rotational constants (GHz): 1.595, 0.240, 0.231

## C#C[C@@]1(NC(=O)Nc2nn[nH]n2)c2nc(C=O)ncc2CC[C@@H]1N, C13H13N9O2

37
C13H13N9O2
C -3.0070 0.1168 1.5371
C -2.1077 0.0274 0.7407
C -0.9896 -0.1020 -0.2124
N -0.1764 1.1091 -0.2230
C -0.7125 2.3065 -0.5677
O -1.7858 2.4630 -1.1165
N 0.0760 3.4310 -0.3046
C 1.2789 3.5322 0.3383
N 1.9516 2.5011 0.8974
N 3.0439 3.0188 1.4105
N 2.9850 4.2983 1.1483
N 1.9087 4.6943 0.4777
C -0.0823 -1.2244 0.2894
N 0.8236 -0.8820 1.2040
C 1.5937 -1.8511 1.6910
C 2.6072 -1.3907 2.6965
O 3.3708 -2.1242 3.2686
N 1.5409 -3.1423 1.3678
C 0.6406 -3.4583 0.4428
C -0.2132 -2.5335 -0.1593
C -1.1542 -2.9303 -1.2577
C -2.1743 -1.8419 -1.5693
C -1.5348 -0.4592 -1.6130
N -0.4122 -0.4684 -2.5447
H -3.8040 0.2096 2.2327
H 0.6315 1.0902 0.3932
H -0.3403 4.2877 -0.6268
H 3.7085 4.9349 1.4357
H 2.5878 -0.3018 2.8618
H 0.5926 -4.5028 0.1549
H -0.5511 -3.1345 -2.1439
H -1.6576 -3.8608 -0.9918
H -2.6472 -2.0446 -2.5314
H -2.9674 -1.8347 -0.8212
H -2.2946 0.2843 -1.8536
H -0.7488 -0.6636 -3.4789
H 0.0197 0.4460 -2.5725

Rotational constants (GHz): 0.306, 0.214, 0.144

## C#C[C@@]1(NC(=O)Nc2nn[nH]n2)c2nc(C=O)ncc2CC[C@H]1N, C13H13N9O2

37
C13H13N9O2
C 2.2702 1.2069 1.9587
C 1.5678 0.9256 1.0212
C 0.7106 0.6103 -0.1295
N 0.8661 -0.8142 -0.4066
C -0.0503 -1.4178 -1.2138
O -0.8114 -0.8180 -1.9495
N -0.0535 -2.8080 -1.2046
C 0.5322 -3.6689 -0.3163
N 0.2598 -4.9960 -0.3520
N 0.9685 -5.5285 0.6104
N 1.6224 -4.5420 1.1702
N 1.3966 -3.3442 0.6340
C -0.7308 0.9257 0.2845
N -1.3032 0.0386 1.0922
C -2.5428 0.3084 1.4842
C -3.2375 -0.6741 2.3783
O -2.7437 -1.7035 2.7615
N -3.2653 1.3842 1.1670
C -2.6689 2.2595 0.3595
C -1.3799 2.0858 -0.1340
C -0.7499 3.0609 -1.0858
C 0.7649 2.9123 -1.1404
C 1.1545 1.4594 -1.3566
N 2.5656 1.3498 -1.6635
H 2.8780 1.4492 2.7955
H 1.2762 -1.3759 0.3261
H -0.7489 -3.2131 -1.8088
H 2.2360 -4.6785 1.9545
H -4.2575 -0.3651 2.6549
H -3.2427 3.1389 0.0899
H -1.1626 2.8788 -2.0819
H -1.0328 4.0771 -0.8091
H 1.1745 3.5025 -1.9582
H 1.2161 3.2785 -0.2138
H 0.5946 1.0654 -2.2049
H 2.8067 0.3834 -1.8445
H 3.1204 1.6467 -0.8689

Rotational constants (GHz): 0.341, 0.202, 0.157

## NC(=O)CNCBr, C3H7BrN2O

14
C3H7BrN2O
N 1.9036 0.2472 0.2560
C 0.9451 1.2030 0.2941
O 1.0735 2.2687 0.8616
C -0.3384 0.8687 -0.4534
N -0.4823 -0.5455 -0.7643
C -0.9602 -1.3548 0.2837
Br -2.8473 -0.9669 0.8463
H 2.7997 0.4550 0.6551
H 1.7677 -0.5692 -0.3105
H -0.3078 1.4309 -1.3854
H -1.1702 1.2571 0.1384
H -1.0050 -0.6916 -1.6141
H -0.9910 -2.3989 0.0010
H -0.3874 -1.2038 1.1914

Rotational constants (GHz): 4.146, 0.709, 0.662

## C/N=C(/CCO)C(F)F, C5H9F2NO

18
C5H9F2NO
C 0.2658 -1.6105 1.6278
N -0.3446 -0.7125 0.6551
C 0.3768 0.0550 -0.0568
C -0.2459 0.9986 -1.0468
C -1.7529 1.1120 -0.8953
O -2.4174 -0.1009 -1.1796
C 1.8943 0.0691 0.0387
F 2.2750 0.8316 1.0999
F 2.4319 0.6275 -1.0705
H 1.1769 -1.2227 2.0826
H -0.4575 -1.7954 2.4168
H 0.4802 -2.5669 1.1489
H 0.2188 1.9813 -0.9309
H 0.0004 0.6610 -2.0560
H -2.1296 1.8477 -1.6030
H -1.9922 1.4602 0.1138
H -2.1092 -0.7140 -0.5026
H 2.3291 -0.9212 0.1580

Rotational constants (GHz): 2.219, 1.113, 0.838